Distorted molecules: calculated positions (nm) and forces (kJ/mol/nm, ±9); atoms in the order of the SMILES, hydrogens last

**N#Cc1ccc([C@H]2C=C2c2ccncc2)cc1**

Energy above the relaxed shape: 53.1 kJ/mol

27
positions, forces
N 0.4458 -0.3414 0.2540 -40 22 -23
C 0.3564 -0.3001 0.1930 47 -27 33
C 0.2458 -0.2496 0.1172 -26 10 -39
C 0.1491 -0.1697 0.1788 41 -21 -2
C 0.0425 -0.1212 0.1049 -37 13 -17
C 0.0300 -0.1512 -0.0309 58 -8 -4
C -0.0839 -0.0998 -0.1120 10 103 31
C -0.2222 -0.0884 -0.0527 -14 -421 -39
C -0.1590 0.0235 -0.0697 -982 -2034 87
C -0.1589 0.1601 -0.0522 5974 3418 -1782
C -0.0290 0.2316 -0.0907 -2391 -838 769
C -0.0212 0.3694 -0.0745 212 -965 -206
N -0.1210 0.4443 -0.0271 -824 114 315
C -0.2340 0.3809 0.0061 695 575 -176
C -0.2522 0.2440 -0.0059 -2347 -113 860
C 0.1274 -0.2308 -0.0914 -40 19 -6
C 0.2346 -0.2801 -0.0186 11 -7 35
H 0.1587 -0.1460 0.2837 -6 5 13
H -0.0319 -0.0590 0.1530 2 1 1
H -0.0751 -0.1213 -0.2183 1 19 1
H -0.3070 -0.1444 -0.0176 30 -2 -12
H 0.0549 0.1755 -0.1295 -69 -82 21
H 0.0695 0.4222 -0.1009 12 -15 -6
H -0.3138 0.4433 0.0442 -10 -47 -2
H -0.3457 0.1981 0.0227 -318 278 153
H 0.1187 -0.2545 -0.1966 7 2 -4
H 0.3095 -0.3419 -0.0658 5 -2 0

**C=C/C=C(\CCO)C(=O)c1ccc([N+](=O)[O-])cc1**

Energy above the relaxed shape: 189.6 kJ/mol

31
positions, forces
C 0.1835 0.3440 -0.0605 -32 -3 -20
C 0.2107 0.2256 -0.0037 34 -31 -69
C 0.1171 0.1151 -0.0080 426 174 120
C 0.1386 -0.0083 0.0427 -1774 -1247 -1400
C 0.2552 -0.0746 0.0937 3520 7229 4474
C 0.3771 -0.0938 0.0158 19 -1346 -1327
O 0.3548 -0.2207 -0.0416 843 -1009 -1076
C 0.0392 -0.1150 0.0170 -1130 230 -303
O 0.0752 -0.2314 0.0062 11 41 -36
C -0.1062 -0.0831 0.0024 -16 -88 28
C -0.1820 -0.1624 -0.0839 -30 0 -4
C -0.3179 -0.1401 -0.0985 -3 7 -17
C -0.3765 -0.0392 -0.0235 4 7 22
N -0.5209 -0.0153 -0.0377 -23 -30 -29
O -0.5706 0.0724 0.0312 -2 17 10
O -0.5820 -0.0847 -0.1175 12 11 13
C -0.3046 0.0395 0.0649 24 -12 -15
C -0.1680 0.0175 0.0768 2 1 -17
H 0.2540 0.4256 -0.0570 -10 3 17
H 0.0900 0.3608 -0.1123 7 3 -11
H 0.3054 0.2113 0.0464 -1 -40 29
H 0.0238 0.1347 -0.0596 -31 -50 165
H 0.3033 0.0345 0.1703 -1024 -2300 -1536
H 0.2458 -0.1311 0.1808 -548 -1683 670
H 0.4710 -0.0991 0.0712 -305 81 261
H 0.3888 -0.0183 -0.0628 -86 84 105
H 0.2609 -0.2419 -0.0331 132 -45 -63
H -0.1329 -0.2414 -0.1388 0 -7 -5
H -0.3785 -0.1988 -0.1656 -7 -10 -4
H -0.3553 0.1155 0.1221 -5 14 10
H -0.1099 0.0776 0.1453 -5 -4 11

**N/C=C(/O)CC1CC1**

Energy above the relaxed shape: 103.9 kJ/mol

19
positions, forces
N -0.1547 -0.0592 0.2698 -1158 535 1698
C -0.1993 -0.0230 0.1454 -379 209 -1657
C -0.1262 -0.0206 0.0320 155 -2 1225
O -0.1901 0.0071 -0.0831 240 1910 -2801
C 0.0187 -0.0476 0.0158 -482 -118 2512
C 0.0948 0.0637 -0.0411 1335 -501 -1146
C 0.2293 0.0305 -0.1079 -8 1062 -337
C 0.1060 0.0606 -0.1928 2055 6771 848
H -0.2182 -0.1069 0.3333 -152 414 -589
H -0.0747 -0.1124 0.2661 2054 -1117 -24
H -0.3020 0.0090 0.1347 -46 -84 180
H -0.1330 0.0688 -0.1416 -1273 -1520 1569
H 0.0326 -0.1340 -0.0397 161 -1580 -1559
H 0.0586 -0.0790 0.1119 199 319 390
H 0.0937 0.1566 0.0146 -190 81 -385
H 0.2666 -0.0712 -0.1167 -196 151 422
H 0.3095 0.1094 -0.1007 -1038 -988 -190
H 0.0649 -0.0086 -0.2530 -1398 -2422 -1441
H 0.1044 0.1738 -0.2455 120 -3118 1285

**CO/C(CCF)=N\CCc1ccccc1**

Energy above the relaxed shape: 879.8 kJ/mol

31
positions, forces
C 0.0341 0.2201 -0.0587 -9984 9235 1519
O -0.0847 0.1397 -0.0045 10305 18884 14906
C -0.1142 0.0703 -0.0788 -12414 -25802 -13123
C -0.1008 0.0427 -0.2248 2389 -1799 -226
C -0.1781 -0.0763 -0.2920 7159 -2371 2729
F -0.1458 -0.0844 -0.4250 -97 655 -389
N -0.1887 -0.0549 -0.0215 1915 3943 -1116
C -0.1983 -0.0493 0.1295 3547 1857 -2121
C -0.0912 -0.1485 0.1885 -364 3699 -3244
C 0.0423 -0.0960 0.1547 3134 -125 86
C 0.1159 -0.1479 0.0413 1867 4734 2101
C 0.2452 -0.0794 0.0053 -3158 -731 4111
C 0.3121 0.0145 0.0942 -3235 -1113 -1291
C 0.2368 0.0685 0.1999 -1949 -4174 -464
C 0.1098 -0.0033 0.2414 1543 1906 -2798
H -0.0097 0.2699 -0.1515 866 -1037 769
H 0.1074 0.1684 -0.0737 7828 -5687 -1083
H 0.0362 0.3110 0.0080 779 -1472 -221
H 0.0113 0.0311 -0.2526 -1778 441 146
H -0.1462 0.1190 -0.2699 -858 3744 -2245
H -0.1212 -0.1666 -0.2399 -1865 1250 -1077
H -0.2756 -0.0777 -0.2773 -4157 44 600
H -0.2923 -0.0739 0.1499 -3724 -1602 1080
H -0.1927 0.0582 0.1674 565 -1288 -105
H -0.1091 -0.2413 0.1507 -391 -2450 -1319
H -0.1016 -0.1530 0.2859 -546 -162 4815
H 0.0611 -0.2135 -0.0182 -160 -1085 -1217
H 0.2858 -0.1331 -0.0699 2013 -787 -2467
H 0.4072 0.0519 0.0682 873 340 -201
H 0.2872 0.1352 0.2617 232 1198 1180
H 0.0551 0.0495 0.3167 -333 -245 662